Computed enthalpies of homolysis (isolated molecules, 298.15 K, ±2 kJ/mol)

c1ncc2c(n1)CCO2

{"bond": "C-H", "radicals_formed": "[c]1ncc2c(n1)CCO2 + hydrogen atom, [H]", "enthalpy_of_homolysis_kj_per_mol": 460}
{"bond": "C-H", "radicals_formed": "[c]1ncnc2c1OCC2 + hydrogen atom, [H]", "enthalpy_of_homolysis_kj_per_mol": 450}
{"bond": "C-H", "radicals_formed": "[CH]1Cc2ncncc2O1 + hydrogen atom, [H]", "enthalpy_of_homolysis_kj_per_mol": 398}
{"bond": "C-H", "radicals_formed": "[CH]1COc2cncnc21 + hydrogen atom, [H]", "enthalpy_of_homolysis_kj_per_mol": 362}

CC(C)c1ccc(-c2ccc(Cl)cc2)[nH]1

{"bond": "C-C", "radicals_formed": "CC(C)c1cc[c][nH]1 + Clc1cc[c]cc1", "enthalpy_of_homolysis_kj_per_mol": 532}
{"bond": "C-H", "radicals_formed": "CC(C)c1[c]cc(-c2ccc(Cl)cc2)[nH]1 + hydrogen atom, [H]", "enthalpy_of_homolysis_kj_per_mol": 499}
{"bond": "C-H", "radicals_formed": "CC(C)c1c[c]c(-c2ccc(Cl)cc2)[nH]1 + hydrogen atom, [H]", "enthalpy_of_homolysis_kj_per_mol": 498}
{"bond": "C-H", "radicals_formed": "CC(C)c1ccc(-c2c[c]c(Cl)cc2)[nH]1 + hydrogen atom, [H]", "enthalpy_of_homolysis_kj_per_mol": 478}
{"bond": "C-H", "radicals_formed": "CC(C)c1ccc(-c2[c]cc(Cl)cc2)[nH]1 + hydrogen atom, [H]", "enthalpy_of_homolysis_kj_per_mol": 467}
{"bond": "C-C", "radicals_formed": "isopropyl radical, C[CH]C + Clc1ccc(-c2cc[c][nH]2)cc1", "enthalpy_of_homolysis_kj_per_mol": 456}
{"bond": "C-H", "radicals_formed": "[CH2]C(C)c1ccc(-c2ccc(Cl)cc2)[nH]1 + hydrogen atom, [H]", "enthalpy_of_homolysis_kj_per_mol": 425}
{"bond": "C-Cl", "radicals_formed": "CC(C)c1ccc(-c2cc[c]cc2)[nH]1 + chlorine atom, [Cl]", "enthalpy_of_homolysis_kj_per_mol": 407}
{"bond": "N-H", "radicals_formed": "CC(C)C1=CC=C(c2ccc(Cl)cc2)[N]1 + hydrogen atom, [H]", "enthalpy_of_homolysis_kj_per_mol": 357}
{"bond": "C-H", "radicals_formed": "C[C](C)c1ccc(-c2ccc(Cl)cc2)[nH]1 + hydrogen atom, [H]", "enthalpy_of_homolysis_kj_per_mol": 346}
{"bond": "C-C", "radicals_formed": "methyl radical, [CH3] + C[CH]c1ccc(-c2ccc(Cl)cc2)[nH]1", "enthalpy_of_homolysis_kj_per_mol": 306}

OCCN1CCCO1

{"bond": "O-H", "radicals_formed": "[O]CCN1CCCO1 + hydrogen atom, [H]", "enthalpy_of_homolysis_kj_per_mol": 447}
{"bond": "C-H", "radicals_formed": "OCCN1C[CH]CO1 + hydrogen atom, [H]", "enthalpy_of_homolysis_kj_per_mol": 416}
{"bond": "C-O", "radicals_formed": "hydroxyl radical, [OH] + [CH2]CN1CCCO1", "enthalpy_of_homolysis_kj_per_mol": 404}
{"bond": "C-H", "radicals_formed": "O[CH]CN1CCCO1 + hydrogen atom, [H]", "enthalpy_of_homolysis_kj_per_mol": 399}
{"bond": "C-H", "radicals_formed": "OC[CH]N1CCCO1 + hydrogen atom, [H]", "enthalpy_of_homolysis_kj_per_mol": 399}
{"bond": "C-H", "radicals_formed": "OCCN1CC[CH]O1 + hydrogen atom, [H]", "enthalpy_of_homolysis_kj_per_mol": 396}
{"bond": "C-H", "radicals_formed": "OCCN1[CH]CCO1 + hydrogen atom, [H]", "enthalpy_of_homolysis_kj_per_mol": 395}
{"bond": "C-C", "radicals_formed": "[CH2]O + [CH2]N1CCCO1", "enthalpy_of_homolysis_kj_per_mol": 352}
{"bond": "C-N", "radicals_formed": "[CH2]CO + C1C[N]OC1", "enthalpy_of_homolysis_kj_per_mol": 287}

c1ccn(C2CC2)c1

{"bond": "C-H", "radicals_formed": "[c]1cccn1C1CC1 + hydrogen atom, [H]", "enthalpy_of_homolysis_kj_per_mol": 502}
{"bond": "C-H", "radicals_formed": "[c]1ccn(C2CC2)c1 + hydrogen atom, [H]", "enthalpy_of_homolysis_kj_per_mol": 498}
{"bond": "C-H", "radicals_formed": "[CH]1CC1n1cccc1 + hydrogen atom, [H]", "enthalpy_of_homolysis_kj_per_mol": 459}
{"bond": "C-H", "radicals_formed": "c1ccn([C]2CC2)c1 + hydrogen atom, [H]", "enthalpy_of_homolysis_kj_per_mol": 424}
{"bond": "C-N", "radicals_formed": "C1=C[N]C=C1 + [CH]1CC1", "enthalpy_of_homolysis_kj_per_mol": 373}

2-carboxymethylthiophene, O=C(O)Cc1cccs1

{"bond": "C-H", "radicals_formed": "O=C(O)Cc1cc[c]s1 + hydrogen atom, [H]", "enthalpy_of_homolysis_kj_per_mol": 493}
{"bond": "C-H", "radicals_formed": "O=C(O)Cc1c[c]cs1 + hydrogen atom, [H]", "enthalpy_of_homolysis_kj_per_mol": 484}
{"bond": "C-H", "radicals_formed": "O=C(O)Cc1[c]ccs1 + hydrogen atom, [H]", "enthalpy_of_homolysis_kj_per_mol": 483}
{"bond": "O-H", "radicals_formed": "[O]C(=O)Cc1cccs1 + hydrogen atom, [H]", "enthalpy_of_homolysis_kj_per_mol": 457}
{"bond": "C-O", "radicals_formed": "O=[C]Cc1cccs1 + hydroxyl radical, [OH]", "enthalpy_of_homolysis_kj_per_mol": 455}
{"bond": "C-C", "radicals_formed": "[CH2]C(=O)O + [c]1cccs1", "enthalpy_of_homolysis_kj_per_mol": 428}
{"bond": "C-H", "radicals_formed": "O=C(O)[CH]c1cccs1 + hydrogen atom, [H]", "enthalpy_of_homolysis_kj_per_mol": 329}
{"bond": "C-C", "radicals_formed": "O=[C]O + [CH2]c1cccs1", "enthalpy_of_homolysis_kj_per_mol": 319}

CC(=O)c1cccc(C#N)c1CN

{"bond": "C-C", "radicals_formed": "CC(=O)c1ccc[c]c1CN + [C]#N", "enthalpy_of_homolysis_kj_per_mol": 555}
{"bond": "C-H", "radicals_formed": "CC(=O)c1cc[c]c(C#N)c1CN + hydrogen atom, [H]", "enthalpy_of_homolysis_kj_per_mol": 478}
{"bond": "C-H", "radicals_formed": "CC(=O)c1c[c]cc(C#N)c1CN + hydrogen atom, [H]", "enthalpy_of_homolysis_kj_per_mol": 476}
{"bond": "C-H", "radicals_formed": "CC(=O)c1[c]ccc(C#N)c1CN + hydrogen atom, [H]", "enthalpy_of_homolysis_kj_per_mol": 466}
{"bond": "N-H", "radicals_formed": "CC(=O)c1cccc(C#N)c1C[NH] + hydrogen atom, [H]", "enthalpy_of_homolysis_kj_per_mol": 421}
{"bond": "C-H", "radicals_formed": "[CH2]C(=O)c1cccc(C#N)c1CN + hydrogen atom, [H]", "enthalpy_of_homolysis_kj_per_mol": 404}
{"bond": "C-C", "radicals_formed": "acetyl radical, C[C]=O + N#Cc1ccc[c]c1CN", "enthalpy_of_homolysis_kj_per_mol": 398}
{"bond": "C-C", "radicals_formed": "CC(=O)c1[c]c(C#N)ccc1 + [CH2]N", "enthalpy_of_homolysis_kj_per_mol": 397}
{"bond": "C-C", "radicals_formed": "methyl radical, [CH3] + N#Cc1cccc([C]=O)c1CN", "enthalpy_of_homolysis_kj_per_mol": 352}
{"bond": "C-H", "radicals_formed": "CC(=O)c1cccc(C#N)c1[CH]N + hydrogen atom, [H]", "enthalpy_of_homolysis_kj_per_mol": 319}
{"bond": "C-N", "radicals_formed": "[CH2]c1c(C#N)cccc1C(C)=O + amino radical, [NH2]", "enthalpy_of_homolysis_kj_per_mol": 308}